Tautomers (computed, isolated molecules, 298.15 K, ±1.9 kJ/mol)

tautomer A	tautomer B	ΔH (A to B) (kJ/mol)	ΔG (A to B) (kJ/mol)	B at equilibrium (%)
CC(=O)NC(Br)CN(C)C	C=C(O)NC(Br)CN(C)C	92.9	96.4	<1
CC(=O)NC(Br)CN(C)C	CC(O)=NC(Br)CN(C)C	43.9	49.9	<1
CCc1cnc(C=O)nc1	CC=c1cnc(=CO)nc1	70.7	72.9	<1
CC(=O)Nc1cccc(CCC(F)(F)F)c1	CC(O)=Nc1cccc(CCC(F)(F)F)c1	42.0	43.7	<1
CC(=O)Nc1cccc(CCC(F)(F)F)c1	C=C(O)Nc1cccc(CCC(F)(F)F)c1	101.7	103.9	<1